## Isomers (computed, gas phase, 298.15 K)

### C8H12F2O (±2 kJ/mol)

| isomer | ΔH relative to the lowest isomer listed (kJ/mol) |
| --- | --- |
| COC[C@H]1CCC=C1C(F)F | 53.5 |
| CO[C@H]1CCC=C[C@@H]1C(F)F | 29.1 |
| OC[C@H]1CCC=C[C@@H]1C(F)F | 0.0 |

### C13H14ClN3O4 (±4 kJ/mol)

| isomer | ΔH relative to the lowest isomer listed (kJ/mol) |
| --- | --- |
| C#C[C@H]1Cc2nnoc2[C@H]([C@@H](Cl)C(=O)O)N[C@H](C(C)=O)C1 | 265.5 |
| CNc1cc(N)cc(C(=O)O[C@H](C)Oc2ncoc2Cl)c1 | 22.9 |
| N[C@H](Nc1cc[nH]c1)c1cc(Cl)c(C(=O)O)c(OCO)c1 | 0.0 |

### C11H15N7O4S2 (±1.4 kJ/mol)

| isomer | ΔH relative to the lowest isomer listed (kJ/mol) |
| --- | --- |
| O=S(=O)(Nc1nnsn1)c1ncnnc1[C@H](O)[C@H]1CCCOCC1 | 8.1 |
| O=S(=O)(Nc1nnsn1)c1ncnnc1[C@H](O)[C@@H]1CCCOCC1 | 0.0 |

### C7H13NO2S2 (±0.9 kJ/mol)

| isomer | ΔH relative to the lowest isomer listed (kJ/mol) |
| --- | --- |
| CS(=O)(=O)[C@H]1C[C@@H]2NCC[C@H]2S1 | 39.6 |
| CS(=O)(=O)[C@H]1C[C@H]2NCC[C@@H]2S1 | 36.8 |
| CS(=O)(=O)[C@H]1C[C@H]2NCC[C@H]2S1 | 0.5 |
| CS(=O)(=O)[C@H]1C[C@@H]2NCC[C@@H]2S1 | 0.0 |

### C7H11FO2 (±0.8 kJ/mol)

| isomer | ΔH relative to the lowest isomer listed (kJ/mol) |
| --- | --- |
| CC(C)/C(O)=C\C(=O)CF | 43.5 |
| CC(C)/C(O)=C/C(=O)CF | 0.0 |

### C4H3F2N (±1.4 kJ/mol)

| isomer | ΔH relative to the lowest isomer listed (kJ/mol) |
| --- | --- |
| N#C/C=C/C(F)F | 0.9 |
| Fc1ccc(F)[nH]1 | 0.5 |
| Fc1c[nH]c(F)c1 | 0.0 |

### C10H8N2O (±1 kJ/mol)

| isomer | ΔH relative to the lowest isomer listed (kJ/mol) |
| --- | --- |
| N#C/N=C\C=C/Oc1ccccc1 | 4.3 |
| N#C/N=C/C=C\Oc1ccccc1 | 3.8 |
| N#C/N=C/C=C/Oc1ccccc1 | 0.4 |
| N#C/N=C\C=C\Oc1ccccc1 | 0.0 |

### C13H14N6O2 (±1.3 kJ/mol)

| isomer | ΔH relative to the lowest isomer listed (kJ/mol) |
| --- | --- |
| N[C@]1([N+](=O)[O-])c2nncnc2C[C@@H]1NCc1ccccc1 | 0.5 |
| N[C@]1([N+](=O)[O-])c2nncnc2C[C@H]1NCc1ccccc1 | 0.0 |